## Bonds broken and formed (calculated, isolated molecules, 298.15 K, bond dissociation enthalpies in kJ/mol, from a machine-learned potential, ±2 kJ/mol)

COC(=O)NC(=O)c1nnns1 + O (water) -> COO (methyl hydroperoxide) + O=CNC(=O)c1nnns1; broken O-C in COC(=O)NC(=O)c1nnns1 418.8, O-H in O (water) 496.4; formed O-O in COO (methyl hydroperoxide) 184.3, C-H in O=CNC(=O)c1nnns1 406.9; ΔH 915.2 - 591.2 = 324.0 kJ/mol